## Computed reaction energies (isolated molecules, 298.15 K, machine-learned potential, ±3 kJ/mol)

| reaction | type | ΔH (kJ/mol) |
| --- | --- | --- |
| COc1oc(C(C)(C)C)cc1F + C ⇌ CC(C)C + COc1oc(C)cc1F | exchange of groups with methane | 20 |
| COc1oc(C(C)(C)C)cc1F + ClCl ⇌ COc1oc(C(C)(C)CCl)cc1F + Cl | chlorination of a saturated carbon | -119 |
| COc1oc(C(C)(C)C)cc1F + C ⇌ CC + COc1oc(C(C)C)cc1F | exchange of groups with methane | 23 |
| COc1oc(C(C)(C)C)cc1F + ClCl ⇌ CC(C)(C)c1cc(F)c(OCCl)o1 + Cl | chlorination of a saturated carbon | -127 |
| COc1oc(C(C)(C)C)cc1F + ClCl ⇌ COc1oc(C(C)(C)C)c(Cl)c1F + Cl | chlorination of the aromatic ring | -99 |
| COc1oc(C(C)(C)C)cc1F + O[N+](=O)[O-] ⇌ COc1oc(C(C)(C)C)c([N+](=O)[O-])c1F + O | nitration of the aromatic ring with nitric acid | -89 |